## Calculated bonds broken and formed (gas phase, 298.15 K, bond dissociation enthalpies in kcal/mol, from a machine-learned potential, ±0.5 kcal/mol)

CC(N)c1ccccc1 + bromine (BrBr) -> CC(N)Br + bromobenzene (Brc1ccccc1)
Broken: C-C in CC(N)c1ccccc1 95.6, Br-Br in bromine (BrBr) 46.0
Formed: C-Br in CC(N)Br 69.3, C-Br in bromobenzene (Brc1ccccc1) 82.1
ΔH = 141.6 - 151.4 = -9.8 kcal/mol